# Reaction thermochemistry (calculated, isolated molecules, 298.15 K, machine-learned potential, ±3 kJ/mol)

| reaction | reaction enthalpy (kJ/mol) | Gibbs energy of reaction (kJ/mol) |
| --- | --- | --- |
| C=CC(SC=CB(O)O)C(=O)O + C=CC=C -> C=CC(SC1CC=CCC1B(O)O)C(=O)O | -147 | -82 |
| C=CC(SC=CB(O)O)C(=O)O + C -> C=CCSC=CB(O)O + CC(=O)O | -2 | -14 |
| C=CC(SC=CB(O)O)C(=O)O + CO -> C=CC(SC=CB(O)O)C(=O)OC + O | -24 | -19 |
| C=CC(SC=CB(O)O)C(=O)O + O -> C=CC(SC(O)CB(O)O)C(=O)O | -46 | 2 |
| C=CC(SC=CB(O)O)C(=O)O + C=CC=C -> O=C(O)C(SC=CB(O)O)C1CC=CCC1 | -170 | -108 |
| C=CC(SC=CB(O)O)C(=O)O + Cl -> C=CC(SCC(Cl)B(O)O)C(=O)O | -47 | 1 |
| C=CC(SC=CB(O)O)C(=O)O + CN -> C=CC(SC=CB(O)O)C(=O)NC + O | -36 | -35 |
| C=CC(SC=CB(O)O)C(=O)O + ClCl -> C=CC(Cl)(SC=CB(O)O)C(=O)O + Cl | -100 | -98 |
| C=C(C)CC(=O)C=[N+]=[N-] + Br -> CC(C)(Br)CC(=O)C=[N+]=[N-] | -80 | -33 |
| C=C(C)CC(=O)C=[N+]=[N-] + NO -> C=C(C)CC(C=[N+]=[N-])=NO + O | -40 | -34 |
| C=C(C)CC(=O)C=[N+]=[N-] + ClCl -> C=C(C)C(Cl)C(=O)C=[N+]=[N-] + Cl | -107 | -104 |
| C=C(C)CC(=O)C=[N+]=[N-] + C#N -> C=C(C)CC(O)(C#N)C=[N+]=[N-] | -2 | 44 |
| C=C(C)CC(=O)C=[N+]=[N-] + BrBr -> CC(Br)(CBr)CC(=O)C=[N+]=[N-] | -121 | -72 |
| C=C(C)CC(=O)C=[N+]=[N-] + Br -> CC(CBr)CC(=O)C=[N+]=[N-] | -60 | -16 |
| C=C(C)CC(=O)C=[N+]=[N-] + CN -> C=C(C)CC(C=[N+]=[N-])=NC + O | 1 | 6 |
| C=C(C)CC(=O)C=[N+]=[N-] + O -> C=C(C)CC(O)(O)C=[N+]=[N-] | 9 | 57 |
| O=C(C=Cc1ccccc1)OCC(F)(F)F + ClCl -> O=C(C=Cc1ccccc1)OC(Cl)C(F)(F)F + Cl | -108 | -104 |
| O=C(C=Cc1ccccc1)OCC(F)(F)F + O[N+](=O)[O-] -> O=C(C=Cc1cccc([N+](=O)[O-])c1)OCC(F)(F)F + O | -122 | -115 |
| O=C(C=Cc1ccccc1)OCC(F)(F)F + O -> O=C(CC(O)c1ccccc1)OCC(F)(F)F | -30 | 19 |
| O=C(C=Cc1ccccc1)OCC(F)(F)F + O -> O=C(O)C=Cc1ccccc1 + OCC(F)(F)F | 9 | 1 |
| O=C(C=Cc1ccccc1)OCC(F)(F)F + C -> CCOC(=O)C=Cc1ccccc1 + FC(F)F | 18 | 9 |
| O=C(C=Cc1ccccc1)OCC(F)(F)F + ClCl -> O=C(C=Cc1cccc(Cl)c1)OCC(F)(F)F + Cl | -121 | -118 |
| O=C(C=Cc1ccccc1)OCC(F)(F)F + O -> O=C(OCC(F)(F)F)C(O)Cc1ccccc1 | -30 | 20 |
| O=C(C=Cc1ccccc1)OCC(F)(F)F + Br -> O=C(CC(Br)c1ccccc1)OCC(F)(F)F | -50 | -3 |
| CC(C)(C)CC=CCl + O -> CC(C)(C)CC(O)CCl | -43 | 5 |
| CC(C)(C)CC=CCl + Br -> CC(C)(C)CC(Br)CCl | -65 | -19 |
| CC(C)(C)CC=CCl + C=CC=C -> CC(C)(C)CC1CC=CCC1Cl | -163 | -99 |
| CC(C)(C)CC=CCl + ClCl -> CC(C)(CCl)CC=CCl + Cl | -123 | -120 |
| CC(C)(C)CC=CCl + [H][H] -> CC(C)(C)CCCCl | -118 | -82 |
| CC(C)(C)CC=CCl + Cl -> CC(C)(C)CCC(Cl)Cl | -49 | -4 |
| CC(C)(C)CC=CCl + C -> CC(C)(C)C + CC=CCl | 9 | 5 |
| CC(C)(C)CC=CCl + ClCl -> CC(C)(C)C(Cl)C=CCl + Cl | -123 | -120 |
| Cc1ccc(C=CBr)cc1 + ClCl -> Cc1ccc(C=CBr)c(Cl)c1 + Cl | -121 | -118 |
| Cc1ccc(C=CBr)cc1 + ClCl -> Cc1ccc(C=CBr)cc1Cl + Cl | -126 | -121 |
| Cc1ccc(C=CBr)cc1 + O -> Cc1ccc(CC(O)Br)cc1 | -55 | -4 |
| Cc1ccc(C=CBr)cc1 + ClCl -> ClCc1ccc(C=CBr)cc1 + Cl | -113 | -109 |
| Cc1ccc(C=CBr)cc1 + Cl -> Cc1ccc(CC(Cl)Br)cc1 | -49 | -2 |
| Cc1ccc(C=CBr)cc1 + Br -> Cc1ccc(CC(Br)Br)cc1 | -55 | -8 |
| Cc1ccc(C=CBr)cc1 + Br -> Cc1ccc(C(Br)CBr)cc1 | -69 | -22 |
| Cc1ccc(C=CBr)cc1 + O[N+](=O)[O-] -> Cc1ccc(C=CBr)cc1[N+](=O)[O-] + O | -118 | -109 |
| Brc1ncccc1C1CC1 + ClCl -> ClC1CC1c1cccnc1Br + Cl | -117 | -114 |
| Brc1ncccc1C1CC1 + O[N+](=O)[O-] -> O=[N+]([O-])c1ccnc(Br)c1C1CC1 + O | -101 | -94 |
| Brc1ncccc1C1CC1 + ClCl -> Clc1cnc(Br)c(C2CC2)c1 + Cl | -118 | -116 |
| Brc1ncccc1C1CC1 + O[N+](=O)[O-] -> O=[N+]([O-])c1ccc(C2CC2)c(Br)n1 + O | -116 | -110 |
| Brc1ncccc1C1CC1 + ClCl -> ClC1(c2cccnc2Br)CC1 + Cl | -115 | -111 |
| Brc1ncccc1C1CC1 + [H][H] -> CCCc1cccnc1Br | -153 | -121 |
| Brc1ncccc1C1CC1 + ClCl -> Clc1ccnc(Br)c1C1CC1 + Cl | -113 | -110 |
| Brc1ncccc1C1CC1 + Cl -> Clc1ncccc1C1CC1 + Br | 3 | 3 |
| CN(C)C1CCCC(S(C)(=O)=O)C1 + ClCl -> CN(CCl)C1CCCC(S(C)(=O)=O)C1 + Cl | -143 | -141 |
| CN(C)C1CCCC(S(C)(=O)=O)C1 + ClCl -> CN(C)C1CCCC(S(=O)(=O)CCl)C1 + Cl | -95 | -93 |
| CS(=O)(=O)C1CCC2CCCC2C1 + ClCl -> CS(=O)(=O)C1CCC2CCC(Cl)C2C1 + Cl | -133 | -130 |
| CS(=O)(=O)C1CCC2CCCC2C1 + ClCl -> CS(=O)(=O)C1CCC2CCCC2C1Cl + Cl | -124 | -121 |